Computed acidities of C#Cc1ccnc(OC)n1 (isolated molecules, 298.15 K, from a machine-learned potential, ±0.02 eV):

| ion formed | atom | deprotonation enthalpy (eV) |
| --- | --- | --- |
| [C-]#Cc1ccnc(OC)n1 | C | 15.635 |